Heats of reaction (computed, isolated molecules, 298.15 K, machine-learned potential, ±0.5 kcal/mol):

reaction,type,heat of reaction (kcal/mol),ΔG (kcal/mol),log10 K
O=CC=CC=O + C ⇌ C=O + CC=CC=O,exchange of groups with methane,8.6,7.0,-5.1
BrCC=CC1CC1 + [H][H] ⇌ BrCCCC1CC1,hydrogenation of the C=C bond,-28.8,-19.7,14.4
BrCC=CC1CCC1 + C ⇌ C=CCBr + CC1CCC1,exchange of groups with methane,5.9,4.0,-2.9